## Bond strengths (calculated, gas phase, 298.15 K, ±2 kJ/mol)

### NC(=O)C1CCCCC1O

| bond | radicals formed | bond dissociation enthalpy (kJ/mol) |
| --- | --- | --- |
| N-H | [NH]C(=O)C1CCCCC1O + [H] | 470.7 |
| O-H | NC(=O)C1CCCCC1[O] + [H] | 446.9 |
| C-H | NC(=O)C1CCC[CH]C1O + [H] | 419.6 |
| C-N | [NH2] + O=[C]C1CCCCC1O | 416.9 |
| C-H | NC(=O)C1CC[CH]CC1O + [H] | 415.2 |
| C-H | NC(=O)C1C[CH]CCC1O + [H] | 413.8 |
| C-O | NC(=O)C1[CH]CCCC1 + [OH] | 413.7 |
| C-H | NC(=O)C1[CH]CCCC1O + [H] | 412.2 |
| C-H | NC(=O)[C]1CCCCC1O + [H] | 396.3 |
| C-H | NC(=O)C1CCCC[C]1O + [H] | 390.1 |
| C-C | N[C]=O + OC1[CH]CCCC1 | 374.6 |

### NC(=O)C1CCCCC1S

| bond | radicals formed | bond dissociation enthalpy (kJ/mol) |
| --- | --- | --- |
| N-H | [NH]C(=O)C1CCCCC1S + [H] | 470.4 |
| C-H | NC(=O)C1[CH]CCCC1S + [H] | 418.3 |
| C-N | [NH2] + O=[C]C1CCCCC1S | 417.2 |
| C-H | NC(=O)C1CCC[CH]C1S + [H] | 416.9 |
| C-H | NC(=O)C1CC[CH]CC1S + [H] | 415.1 |
| C-H | NC(=O)C1C[CH]CCC1S + [H] | 414.9 |
| C-H | NC(=O)C1CCCC[C]1S + [H] | 390.4 |
| C-H | NC(=O)[C]1CCCCC1S + [H] | 386.6 |
| S-H | NC(=O)C1CCCCC1[S] + [H] | 368.9 |
| C-C | N[C]=O + SC1[CH]CCCC1 | 363.7 |
| C-S | NC(=O)C1[CH]CCCC1 + [SH] | 319.0 |